# Isomers of C5H12O5S2, computed (gas phase, 298.15 K, ±2 kJ/mol)

| isomer | relative enthalpy (kJ/mol) |
| --- | --- |
| C[C@@H](CS(C)(=O)=O)OS(C)(=O)=O | 0 |
| CS(=O)(=O)CC(O)CS(C)(=O)=O | 19 |